Computed geometry (gas phase, Å, at the energy minimum)

22
C9H12O
C 2.2392 1.6754 1.8703
H -2.7996 -2.4264 -3.5210
C 0.4163 0.2281 0.0431
C 0.9249 1.1057 2.3153
H -0.4520 0.8064 3.8911
H 0.7894 -0.2809 -2.5920
O -0.6463 -1.4672 -4.3096
C -0.1399 -0.6578 -2.1821
H 1.3523 0.6097 -0.3468
C -2.3146 -1.9399 -2.6811
C -0.4439 -0.4692 -0.8844
C -1.0011 -1.3615 -3.1493
H 2.7474 2.1620 2.6991
C 0.4981 1.2213 3.5832
H -0.8481 0.0188 1.7025
H -1.3793 -0.8509 -0.4899
H 2.0960 2.4086 1.0757
H -2.1533 -2.6629 -1.8819
H 1.0891 1.7295 4.3315
C 0.0965 0.4118 1.3396
H 2.8904 0.8934 1.4780
H -2.9614 -1.1540 -2.2916
SMILES: C=C(C)/C=C/C=C/C(C)=O

19
C8H10O
H -1.0115 2.7950 2.7138
H 0.9295 -2.8486 -1.7691
C 0.3831 -0.7793 -1.7844
C -0.5368 1.6464 1.0071
C -0.0045 0.3909 -1.0106
C -0.5393 0.7873 3.3479
O -0.7067 0.9876 4.5339
H 0.7733 -1.5237 -3.7282
H -0.2262 -2.3973 -0.5121
C 0.6538 -2.0673 -1.0653
C -0.1458 0.4294 0.3301
H 0.0368 -0.4637 0.9116
H 0.2901 0.2586 -3.6225
H -0.1923 1.2985 -1.5759
H -0.2413 -0.2136 2.9966
H -0.7005 2.5006 0.3586
C -0.7157 1.8265 2.3337
C 0.4885 -0.6778 -3.1191
H 1.4654 -1.9497 -0.3464
SMILES: C=C(C)/C=C/C=C\C=O

19
C8H10O
H -2.2851 -0.2833 -2.3513
H 3.3078 -0.3689 -0.8672
C 1.3404 -0.1335 -0.1435
C 0.3870 0.1192 0.9168
C 3.4219 0.0353 1.2433
O 4.6344 -0.0092 1.3002
C -1.4277 -0.2271 -1.6845
C 2.6849 -0.1727 -0.0045
H 2.8383 0.2391 2.1539
C -0.9618 0.2007 0.8378
H 0.7977 0.2687 1.9060
H 0.9539 -0.3059 -1.1356
C -1.8864 0.0679 -0.2856
H -0.8957 -1.1771 -1.7356
H -1.4653 0.4061 1.7759
H -3.9352 0.1362 -0.8129
H -0.7607 0.5509 -2.0559
H -3.5512 0.4330 0.9710
C -3.1972 0.2204 -0.0281
SMILES: C=C(C)/C=C\C=C/C=O